Distorted molecules: calculated positions (Å), relaxed positions (Å), forces (eV/Å, ±0.009) and work on the way back, half of force times distance (eV); atoms in the order of the SMILES, hydrogens last

**C[C@@H]([SiH3])C#N**

Positions:
C1 1.379 0.137 -0.442
C2 0.137 0.301 0.447
Si3 -1.463 0.032 -0.531
C4 0.171 -0.616 1.580
N5 0.179 -1.314 2.385
H6 1.338 0.841 -1.271
H7 1.430 -0.872 -0.848
H8 2.289 0.322 0.124
H9 0.103 1.317 0.850
H10 -1.465 -1.337 -1.074
H11 -1.472 1.011 -1.634
H12 -2.627 0.243 0.345

Relaxed positions:
C1 1.379 0.137 -0.442
C2 0.137 0.301 0.447
Si3 -1.463 0.032 -0.531
C4 0.171 -0.616 1.580
N5 0.179 -1.375 2.454
H6 1.338 0.841 -1.271
H7 1.430 -0.872 -0.848
H8 2.289 0.322 0.124
H9 0.103 1.317 0.850
H10 -1.465 -1.337 -1.074
H11 -1.472 1.011 -1.634
H12 -2.627 0.243 0.345

Forces:
C1 -0.034 0.000 0.049
C2 -0.026 0.060 -0.029
Si3 0.030 0.048 0.013
C4 -0.106 9.283 -10.747
N5 0.121 -9.326 10.783
H6 0.012 -0.002 -0.013
H7 0.005 0.008 -0.007
H8 0.004 -0.004 -0.009
H9 0.009 -0.039 -0.023
H10 0.000 -0.011 -0.003
H11 -0.010 -0.006 -0.006
H12 -0.005 -0.010 -0.004

Work:
C1 0.000
C2 0.000
Si3 0.000
C4 0.000
N5 0.656
H6 0.000
H7 0.000
H8 0.000
H9 0.000
H10 0.000
H11 0.000
H12 0.000

Sum of the work: 0.656 eV. Energy above the relaxed shape: 0.593 eV

**CN(/C=C\c1ccc(N)cc1)CS(C)(=O)=O**

Positions:
C1 0.038 -2.173 0.131
N2 -0.232 -1.654 -1.225
C3 0.480 -0.689 -1.894
C4 1.297 0.249 -1.271
C5 1.307 0.624 0.124
C6 2.590 1.147 0.526
C7 2.792 1.603 1.865
C8 1.650 1.778 2.653
N9 1.691 2.137 4.063
C10 0.388 1.234 2.153
C11 0.283 0.779 0.899
C12 -1.411 -2.121 -1.886
S13 -2.886 -1.097 -1.373
C14 -2.578 0.442 -2.161
O15 -3.967 -1.743 -1.923
O16 -2.740 -0.859 0.107
H17 1.148 -1.975 0.235
H18 -0.099 -3.284 0.125
H19 -0.471 -1.708 0.877
H20 0.463 -0.811 -3.030
H21 1.926 0.830 -2.028
H22 3.487 1.193 -0.070
H23 3.693 1.976 2.223
H24 0.889 2.472 4.394
H25 2.409 2.722 4.177
H26 -0.555 1.405 2.797
H27 -0.709 0.468 0.521
H28 -1.696 -3.125 -1.458
H29 -1.464 -2.078 -2.846
H30 -3.401 1.155 -1.790
H31 -2.601 0.302 -3.200
H32 -1.668 0.804 -1.846

Relaxed positions:
C1 0.097 -2.164 0.106
N2 -0.230 -1.672 -1.218
C3 0.520 -0.706 -1.871
C4 1.300 0.256 -1.341
C5 1.389 0.706 0.054
C6 2.610 1.149 0.573
C7 2.718 1.628 1.870
C8 1.593 1.697 2.694
N9 1.706 2.120 4.021
C10 0.364 1.280 2.180
C11 0.265 0.797 0.884
C12 -1.442 -2.101 -1.814
S13 -2.883 -1.108 -1.352
C14 -2.598 0.456 -2.127
O15 -4.036 -1.713 -1.957
O16 -2.833 -0.904 0.070
H17 1.159 -2.013 0.277
H18 -0.121 -3.232 0.135
H19 -0.464 -1.673 0.902
H20 0.478 -0.797 -2.953
H21 1.928 0.782 -2.051
H22 3.494 1.109 -0.051
H23 3.680 1.948 2.249
H24 0.851 2.479 4.412
H25 2.475 2.747 4.189
H26 -0.522 1.336 2.799
H27 -0.707 0.495 0.517
H28 -1.719 -3.106 -1.490
H29 -1.390 -2.075 -2.905
H30 -3.433 1.082 -1.824
H31 -2.595 0.325 -3.206
H32 -1.657 0.872 -1.774

Forces:
C1 3.483 -1.333 -3.106
N2 -1.212 -1.012 -0.645
C3 1.789 0.995 0.175
C4 -1.033 -0.796 -3.567
C5 7.080 1.202 -3.581
C6 -0.303 -0.044 2.492
C7 -2.741 0.008 -1.597
C8 -2.337 -2.165 1.243
N9 1.350 -4.203 -4.246
C10 0.209 2.925 3.914
C11 -5.353 -1.091 1.008
C12 -0.879 -0.433 8.007
S13 5.229 1.468 4.815
C14 -3.210 0.666 1.275
O15 -4.218 -1.801 -1.661
O16 -0.710 -0.454 -3.262
H17 -1.193 -0.347 0.332
H18 -0.134 0.974 0.016
H19 -1.591 1.197 2.007
H20 0.049 0.358 1.675
H21 -0.750 -0.773 1.442
H22 -0.269 -0.427 -0.604
H23 1.660 0.412 0.295
H24 -3.878 1.618 1.459
H25 3.187 2.756 1.067
H26 1.671 -0.476 -1.074
H27 0.511 0.212 0.388
H28 0.175 0.886 -0.743
H29 0.391 0.085 -6.133
H30 1.118 -1.095 -0.713
H31 -0.199 -0.075 -1.423
H32 2.108 0.762 0.746

Work:
C1 0.136
N2 0.006
C3 0.029
C4 0.121
C5 0.465
C6 0.055
C7 0.098
C8 0.180
N9 0.135
C10 0.118
C11 0.031
C12 0.298
S13 0.050
C14 0.058
O15 0.147
O16 0.104
H17 0.007
H18 0.027
H19 0.040
H20 0.067
H21 0.001
H22 0.011
H23 -0.013
H24 0.092
H25 0.146
H26 0.043
H27 0.003
H28 0.018
H29 0.196
H30 0.034
H31 0.003
H32 0.064

Sum of the work: 2.769 eV. Energy above the relaxed shape: 2.675 eV

**CS[C@@H](C=O)/C=C/c1ccco1**

Positions:
C1 -1.697 2.440 -0.498
S2 -1.124 2.849 1.137
C3 -0.816 1.156 1.765
C4 -2.225 0.602 1.960
O5 -2.716 -0.108 1.222
C6 0.213 0.391 1.070
C7 -0.002 -0.638 0.203
C8 1.064 -1.273 -0.535
C9 1.016 -2.342 -1.370
C10 2.355 -2.551 -1.920
C11 3.083 -1.526 -1.267
O12 2.327 -0.818 -0.466
H13 -0.901 1.902 -1.082
H14 -1.910 3.322 -0.982
H15 -2.587 1.809 -0.487
H16 -0.416 1.410 2.796
H17 -2.705 1.012 2.877
H18 1.214 0.827 1.068
H19 -1.016 -1.032 0.108
H20 0.152 -2.964 -1.652
H21 2.729 -3.267 -2.547
H22 4.129 -1.280 -1.307

Relaxed positions:
C1 -1.710 2.404 -0.519
S2 -1.138 2.842 1.130
C3 -0.811 1.164 1.806
C4 -2.197 0.598 1.972
O5 -2.748 -0.157 1.205
C6 0.212 0.433 1.009
C7 0.000 -0.624 0.211
C8 1.043 -1.266 -0.552
C9 1.016 -2.335 -1.398
C10 2.353 -2.513 -1.870
C11 3.089 -1.541 -1.279
O12 2.312 -0.771 -0.472
H13 -0.920 1.915 -1.081
H14 -1.974 3.343 -1.000
H15 -2.587 1.761 -0.471
H16 -0.424 1.392 2.802
H17 -2.732 1.003 2.848
H18 1.211 0.846 1.079
H19 -0.988 -1.045 0.106
H20 0.147 -2.917 -1.645
H21 2.716 -3.258 -2.555
H22 4.128 -1.273 -1.322

Forces:
C1 1.053 -2.604 -0.053
S2 0.167 -0.105 0.066
C3 0.003 0.901 2.426
C4 3.912 4.272 4.254
O5 -3.658 -4.496 -4.399
C6 0.468 -0.551 -1.956
C7 0.002 0.615 1.027
C8 -1.119 -0.615 -0.057
C9 0.363 -1.463 -1.575
C10 -0.701 3.975 3.627
C11 0.284 -2.889 -2.277
O12 -0.312 1.546 1.072
H13 -0.697 0.497 0.620
H14 -0.500 2.059 -1.051
H15 0.039 0.066 0.122
H16 -0.510 -0.266 -0.896
H17 -0.169 -0.052 -0.157
H18 -0.195 -0.133 0.322
H19 0.530 -0.025 -0.193
H20 0.432 0.668 0.425
H21 0.652 -1.510 -1.406
H22 -0.048 0.110 0.060

Work:
C1 0.041
S2 -0.001
C3 0.053
C4 0.072
O5 0.206
C6 0.048
C7 0.008
C8 0.010
C9 0.017
C10 0.167
C11 0.036
O12 0.035
H13 0.010
H14 0.047
H15 -0.001
H16 0.002
H17 0.005
H18 0.001
H19 0.008
H20 0.016
H21 -0.005
H22 0.000

Sum of the work: 0.775 eV. Energy above the relaxed shape: 0.752 eV

**C=CCCCCO**

Positions:
C1 2.311 -1.792 0.453
C2 2.089 -0.507 0.461
C3 1.340 0.101 -0.879
C4 0.001 0.941 -0.618
C5 -0.943 -0.021 0.053
C6 -2.363 0.551 0.404
O7 -2.726 0.837 -0.697
H8 2.018 -2.365 -0.351
H9 2.903 -2.348 1.556
H10 2.265 0.202 1.309
H11 1.939 0.805 -1.374
H12 1.324 -0.624 -1.452
H13 0.349 1.600 0.450
H14 -0.232 1.429 -1.397
H15 -0.648 -0.653 0.879
H16 -1.045 -1.126 -0.744
H17 -2.863 -0.411 0.893
H18 -2.036 1.249 1.199
H19 -3.722 1.379 -0.665

Relaxed positions:
C1 2.393 -1.724 0.541
C2 2.099 -0.432 0.409
C3 1.403 0.170 -0.770
C4 0.072 0.829 -0.401
C5 -0.967 -0.173 0.082
C6 -2.290 0.474 0.422
O7 -2.816 1.053 -0.768
H8 2.139 -2.437 -0.233
H9 2.899 -2.104 1.418
H10 2.367 0.251 1.209
H11 2.053 0.924 -1.221
H12 1.233 -0.601 -1.525
H13 0.242 1.578 0.379
H14 -0.322 1.360 -1.266
H15 -0.599 -0.700 0.965
H16 -1.136 -0.926 -0.692
H17 -2.982 -0.273 0.819
H18 -2.142 1.243 1.187
H19 -3.644 1.487 -0.555

Forces:
C1 2.748 -1.496 5.522
C2 -1.920 3.362 -1.681
C3 0.493 6.644 7.667
C4 4.986 -4.897 10.450
C5 -1.704 -4.166 -2.139
C6 6.614 -7.120 10.455
O7 -10.094 7.096 -10.889
H8 -0.283 -1.528 -1.345
H9 -1.985 1.578 -3.809
H10 0.038 -0.852 -0.857
H11 1.552 1.040 -0.330
H12 -1.268 -7.061 -5.569
H13 -0.912 -0.806 -3.497
H14 -2.246 3.731 -5.305
H15 1.194 0.784 0.603
H16 -0.306 3.268 1.659
H17 0.274 1.920 -0.339
H18 -1.111 0.653 -0.195
H19 3.929 -2.148 -0.399

Work:
C1 0.305
C2 0.160
C3 0.663
C4 1.585
C5 0.306
C6 0.610
O7 1.607
H8 -0.041
H9 0.459
H10 0.024
H11 0.125
H12 0.180
H13 0.182
H14 -0.375
H15 0.037
H16 0.384
H17 0.129
H18 0.058
H19 0.015

Sum of the work: 6.411 eV. Energy above the relaxed shape: 6.678 eV

**C=CC/C=C/C=C/C**

Positions:
C1 -3.761 -1.384 0.611
C2 -2.729 -1.204 0.054
C3 -2.313 0.186 -0.479
C4 -0.574 0.184 0.263
C5 0.265 0.310 -0.511
C6 1.605 0.485 0.088
C7 2.836 0.774 -0.587
C8 4.054 0.827 0.013
H9 -4.201 -0.467 1.269
H10 -4.173 -2.321 1.197
H11 -2.264 -2.082 -0.165
H12 -2.858 0.829 -0.070
H13 -2.076 0.051 -1.475
H14 -0.705 0.215 1.222
H15 0.196 0.099 -1.447
H16 1.575 0.330 1.350
H17 2.566 0.531 -1.677
H18 4.658 1.636 -0.436
H19 3.930 0.836 1.079
H20 4.830 0.014 -0.281

Relaxed positions:
C1 -3.935 -1.358 0.787
C2 -2.820 -1.259 0.067
C3 -2.202 0.041 -0.363
C4 -0.840 0.232 0.234
C5 0.293 0.318 -0.474
C6 1.607 0.496 0.118
C7 2.740 0.599 -0.589
C8 4.094 0.791 0.010
H9 -4.481 -0.475 1.097
H10 -4.335 -2.317 1.081
H11 -2.289 -2.159 -0.224
H12 -2.861 0.858 -0.062
H13 -2.118 0.068 -1.452
H14 -0.790 0.284 1.318
H15 0.246 0.260 -1.558
H16 1.653 0.550 1.202
H17 2.680 0.543 -1.672
H18 4.551 1.718 -0.342
H19 4.039 0.828 1.096
H20 4.767 -0.021 -0.271

Forces:
C1 -12.640 -0.593 11.489
C2 8.024 3.913 -6.529
C3 8.083 -8.904 1.360
C4 -17.522 -0.709 4.049
C5 14.666 1.988 -4.181
C6 3.595 0.331 1.915
C7 -9.389 -3.127 -2.063
C8 6.120 -0.398 0.021
H9 0.199 -1.620 -2.227
H10 1.143 1.374 -1.893
H11 2.269 -1.889 -1.423
H12 -4.383 5.864 2.658
H13 -0.057 0.743 -2.076
H14 0.025 0.294 5.315
H15 -0.427 -0.436 -6.053
H16 0.345 0.779 -3.572
H17 1.384 1.060 1.167
H18 -0.274 0.499 0.939
H19 0.496 0.370 0.528
H20 -1.655 0.461 0.575

Work:
C1 2.103
C2 -0.515
C3 1.173
C4 2.255
C5 0.136
C6 0.034
C7 0.726
C8 0.130
H9 0.170
H10 0.020
H11 0.086
H12 0.102
H13 -0.016
H14 0.264
H15 0.290
H16 0.363
H17 0.088
H18 0.079
H19 0.030
H20 0.047

Sum of the work: 7.566 eV. Energy above the relaxed shape: 7.701 eV